## Geometry and vibrations (computed, gas phase, Å, at the energy minimum)

### N[C@@H]1C[C@@H](C2CC2)OC1=O, C7H11NO2

21
N[C@@H]1C[C@@H](C2CC2)OC1=O C7H11NO2
H 0.7910 -1.4515 -1.4711
H 0.0215 0.7153 1.6211
H 2.9369 0.7578 1.6547
H 0.5772 -1.6148 1.2826
O 1.2684 2.5034 -0.2769
C -2.0859 0.1062 -0.3226
C 0.9921 1.3462 -0.1471
C -1.1359 -1.0066 -0.6684
C 0.9880 0.5338 1.1463
H -1.6839 1.0974 -0.1743
C -2.0321 -0.4364 -1.7249
H -2.9405 -0.1367 0.2895
N 2.0298 0.8684 2.0915
O 0.6389 0.5567 -1.1898
H -2.8543 -1.0416 -2.0730
H 2.0956 -1.1767 0.4882
C 0.3528 -0.7842 -0.7309
C 1.0511 -0.8910 0.6250
H -1.5692 0.1968 -2.4663
H -1.3971 -1.9890 -0.2961
H 1.9555 1.8464 2.3422

Harmonic vibrations (cm^-1): 83, 93, 96, 212, 240, 267, 275, 354, 412, 501, 567, 597, 706, 762, 767, 802, 813, 841, 915, 928, 938, 996, 1020, 1038, 1053, 1064, 1092, 1124, 1137, 1175, 1181, 1205, 1211, 1233, 1261, 1322, 1330, 1356, 1393, 1419, 1429, 1469, 1498, 1520, 1669, 1844, 3051, 3062, 3088, 3133, 3149, 3154, 3161, 3236, 3250, 3494, 3578
Zero-point energy: 4.870 eV
Entropy at 298.15 K (vibrations below 60 cm^-1 counted as 60): 395.3 J/(mol K)
Rotational constants (GHz): 2.437, 1.025, 0.893

### N[C@@H]1C[C@H](C2CC2)OC1=O, C7H11NO2

21
N[C@@H]1C[C@H](C2CC2)OC1=O C7H11NO2
O -2.4311 -0.5326 2.1673
C 0.1173 0.4491 0.0637
H -2.2193 -2.6210 -0.0795
H 3.3811 0.4594 -1.0753
C 2.4065 1.4712 0.6511
H -0.5242 -0.3654 -1.8617
H -2.5462 0.2210 -0.6410
C 1.5891 0.2882 0.2272
O -0.5242 0.3292 1.3611
H 3.2485 1.2937 1.3009
C 2.4869 0.9759 -0.7647
H -0.0987 1.4553 -0.3093
N -2.7150 -1.8352 -0.4830
H 1.9001 -0.6836 0.5864
C -1.7197 -0.2897 1.2356
H 1.8775 2.3952 0.8315
C -1.9758 -0.6191 -0.2339
H -3.6040 -1.7901 0.0001
H 2.0165 1.5722 -1.5331
C -0.5685 -0.6006 -0.8021
H -0.0967 -1.5730 -0.6415

Harmonic vibrations (cm^-1): 70, 82, 109, 182, 225, 263, 283, 368, 395, 420, 544, 596, 648, 734, 782, 806, 840, 870, 918, 936, 948, 978, 1018, 1039, 1056, 1075, 1083, 1132, 1152, 1187, 1202, 1206, 1224, 1238, 1257, 1318, 1323, 1348, 1364, 1426, 1462, 1477, 1497, 1523, 1670, 1844, 3023, 3034, 3050, 3137, 3147, 3153, 3169, 3235, 3248, 3494, 3575
Zero-point energy: 4.859 eV
Entropy at 298.15 K (vibrations below 60 cm^-1 counted as 60): 400.9 J/(mol K)
Rotational constants (GHz): 3.036, 0.812, 0.674